Geometry (computed, gas phase, Å, at the energy minimum):

19
C6H7NO5
N -1.872 1.061 -0.604
H -0.513 -0.668 -1.909
C 1.396 0.290 -0.407
C -0.212 -0.617 1.371
O 0.264 -0.584 2.460
C -1.845 -0.402 -0.193
O 1.438 0.597 -1.573
C 0.464 -0.857 0.032
O -1.567 -0.470 1.168
C 2.242 0.934 0.647
H -0.931 -2.146 -1.019
H -2.840 -0.777 -0.397
H 1.610 1.592 1.244
H 1.107 -1.730 0.150
O -2.638 1.352 -1.504
C -0.696 -1.089 -0.924
H 3.027 1.514 0.173
O -1.091 1.809 -0.042
H 2.656 0.192 1.327
SMILES: CC(=O)[C@@H]1C[C@H]([N+](=O)[O-])OC1=O

27
C12H12O3
H 1.168 -1.711 1.871
H -1.638 0.237 -2.753
H -4.343 0.420 -1.511
C 1.768 -0.859 1.576
H 1.582 1.975 -0.267
C -0.996 1.209 0.152
C 1.999 1.205 0.369
C -0.165 -0.069 0.188
H -0.183 -1.630 -1.370
H -4.795 -1.208 -0.915
H -0.719 -0.763 0.830
H -3.894 -0.057 0.105
O -2.582 -2.174 -1.658
C -2.744 -0.998 -1.424
H 4.858 0.455 2.028
H 3.485 -1.494 2.693
C 1.221 0.107 0.736
H 0.551 -0.085 -1.845
H 3.894 2.187 0.545
C 3.845 0.356 1.667
O -1.019 2.109 0.934
C -1.601 -0.019 -1.694
O -1.790 1.199 -0.958
C 3.303 1.329 0.831
C 3.074 -0.738 2.040
C -0.242 -0.551 -1.260
C -4.036 -0.433 -0.908
SMILES: CC(=O)[C@@H]1C[C@@H](c2ccccc2)C(=O)O1